Computed bond strengths (isolated molecules, 298.15 K, some bonds left out, from a machine-learned potential, ±1.9 kJ/mol)

**CC(CN)CCl**

bond: radicals formed, bond dissociation enthalpy (kJ/mol)
C-C: C[CH]CCl + [CH2]N, 336
C-Cl: [CH2]C(C)CN + [Cl], 359
C-N: [CH2]C(C)CCl + [NH2], 362
C-C: [CH3] + NC[CH]CCl, 369
C-C: C[CH]CN + [CH2]Cl, 371
C-H: CC([CH]N)CCl + [H], 390
C-H: C[C](CN)CCl + [H], 399
C-H: CC([CH]Cl)CN + [H], 410
N-H: CC(C[NH])CCl + [H], 418
C-H: [CH2]C(CN)CCl + [H], 428

**CCC1CCN1**

C-C: [CH2]C + [CH]1CCN1, 364
C-C: [CH3] + [CH2]C1CCN1, 374
C-H: CC[C]1CCN1 + [H], 391
C-H: CCC1C[CH]N1 + [H], 393
N-H: CCC1CC[N]1 + [H], 395
C-H: C[CH]C1CCN1 + [H], 412
C-H: [CH2]CC1CCN1 + [H], 425
C-H: CCC1[CH]CN1 + [H], 427

**CC(C)C1=CCCC1**

C-C: [CH3] + C[CH]C1=CCCC1, 312
C-H: C[C](C)C1=CCCC1 + [H], 350
C-H: CC(C)C1=C[CH]CC1 + [H], 354
C-H: CC(C)C1=CCC[CH]1 + [H], 358
C-H: CC(C)C1=CC[CH]C1 + [H], 405
C-H: [CH2]C(C)C1=CCCC1 + [H], 428
C-C: C[CH]C + [C]1=CCCC1, 432
C-H: CC(C)C1=[C]CCC1 + [H], 475

**CC(CO)CCC#N**

C-C: [CH2]C(C)CO + [CH2]C#N, 351
C-C: C[CH]CCC#N + [CH2]O, 359
C-C: [CH3] + N#CCC[CH]CO, 375
C-C: C[CH]CO + [CH2]CC#N, 378
C-H: CC(CO)C[CH]C#N + [H], 388
C-O: [CH2]C(C)CCC#N + [OH], 397
C-H: CC([CH]O)CCC#N + [H], 401
C-H: C[C](CO)CCC#N + [H], 410
C-H: CC([CH]CC#N)CO + [H], 415
C-H: [CH2]C(CO)CCC#N + [H], 425
O-H: CC(C[O])CCC#N + [H], 443
C-C: [CH2]CC(C)CO + [C]#N, 511

**CSC1=NNCC1**

C-S: [CH3] + [S]C1=NNCC1, 269
N-H: CSC1=N[N]CC1 + [H], 348
C-H: CSC1=NNC[CH]1 + [H], 354
C-S: C[S] + [C]1=NNCC1, 375
C-H: CSC1=NN[CH]C1 + [H], 378
C-H: [CH2]SC1=NNCC1 + [H], 399

**CSC(N)C(=O)OCS**

C-S: C[S] + N[CH]C(=O)OCS, 220
C-N: CS[CH]C(=O)OCS + [NH2], 302
C-S: [CH2]OC(=O)C(N)SC + [SH], 307
C-S: [CH3] + NC([S])C(=O)OCS, 311
C-H: CS[C](N)C(=O)OCS + [H], 329
C-C: CS[CH]N + O=[C]OCS, 346
S-H: CSC(N)C(=O)OC[S] + [H], 367
C-H: [CH2]SC(N)C(=O)OCS + [H], 397
C-H: CSC(N)C(=O)O[CH]S + [H], 408
C-O: CSC(N)[C]=O + [O]CS, 413
N-H: CSC([NH])C(=O)OCS + [H], 422

**COP(=O)(O)OCCl**

C-Cl: [CH2]OP(=O)(O)OC + [Cl], 351
C-O: COP([O])(=O)O + [CH2]Cl, 376
C-O: [CH3] + [O]P(=O)(O)OCCl, 390
C-H: COP(=O)(O)O[CH]Cl + [H], 413
C-H: [CH2]OP(=O)(O)OCCl + [H], 420
O-P: CO[P](=O)O + [O]CCl, 459
O-P: C[O] + O=[P](O)OCCl, 477
O-H: COP([O])(=O)OCCl + [H], 486
O-P: CO[P](=O)OCCl + [OH], 519

**CCCC(O)CC=O**

C-C: CCC[CH]O + [CH2]C=O, 342
C-C: [CH2]C(O)CCC + [CH]=O, 359
C-C: [CH2]CC + O=CC[CH]O, 361
C-C: [CH3] + [CH2]CC(O)CC=O, 372
C-C: [CH2]C + [CH2]C(O)CC=O, 374
C-H: CCCC(O)C[C]=O + [H], 375
C-H: CCCC(O)[CH]C=O + [H], 388
C-H: CCC[C](O)CC=O + [H], 392
C-O: CCC[CH]CC=O + [OH], 407
C-H: C[CH]CC(O)CC=O + [H], 413
C-H: CC[CH]C(O)CC=O + [H], 419
C-H: [CH2]CCC(O)CC=O + [H], 425
O-H: CCCC([O])CC=O + [H], 450